Vibrations (computed, gas phase, harmonic)

NC(=O)c1cc(NC(=O)c2ccc(S)nc2)ccc1CCO, C15H15N3O3S

Vibrational wavenumbers, cm⁻¹: 20, 22, 38, 61, 66, 75, 91, 111, 133, 165, 174, 184, 195, 224, 231, 260, 277, 294, 314, 347, 366, 383, 407, 416, 423, 466, 478, 485, 533, 539, 550, 591, 599, 632, 642, 684, 721, 726, 731, 765, 773, 789, 806, 846, 852, 884, 905, 908, 911, 932, 976, 978, 988, 988, 1037, 1050, 1098, 1101, 1126, 1130, 1156, 1170, 1180, 1190, 1225, 1263, 1266, 1272, 1285, 1299, 1310, 1330, 1345, 1382, 1384, 1401, 1440, 1450, 1492, 1498, 1524, 1542, 1566, 1596, 1629, 1637, 1650, 1664, 1738, 1740, 2718, 3023, 3054, 3070, 3123, 3164, 3177, 3178, 3200, 3205, 3255, 3527, 3636, 3694, 3869
Zero-point energy: 747.7 kJ/mol
Entropy at 298.15 K (vibrations below 60 cm^-1 counted as 60): 626.3 J/(mol K)
Rotational constants (GHz): 0.724, 0.085, 0.079

C=CC[C@H](N)CO, C5H11NO

Vibrational wavenumbers, cm⁻¹: 72, 95, 144, 226, 272, 296, 344, 425, 476, 524, 552, 722, 835, 896, 905, 919, 942, 990, 1026, 1057, 1083, 1104, 1171, 1196, 1270, 1273, 1311, 1324, 1364, 1382, 1430, 1451, 1460, 1488, 1519, 1660, 1689, 2994, 3027, 3059, 3076, 3090, 3140, 3156, 3235, 3492, 3587, 3752
Zero-point energy: 421.7 kJ/mol
Entropy at 298.15 K (vibrations below 60 cm^-1 counted as 60): 370.8 J/(mol K)
Rotational constants (GHz): 5.095, 1.441, 1.347

C=CCc1ccnc(Br)c1, C8H8BrN

Vibrational wavenumbers, cm⁻¹: 28, 93, 118, 164, 204, 260, 318, 372, 434, 453, 539, 560, 665, 718, 752, 839, 875, 901, 938, 943, 962, 989, 1004, 1022, 1082, 1104, 1139, 1194, 1245, 1278, 1312, 1326, 1367, 1414, 1454, 1487, 1502, 1597, 1639, 1692, 3033, 3070, 3150, 3161, 3181, 3199, 3207, 3244
Zero-point energy: 366.2 kJ/mol
Entropy at 298.15 K (vibrations below 60 cm^-1 counted as 60): 409.3 J/(mol K)
Rotational constants (GHz): 1.876, 0.487, 0.425

C#CCC(=O)/N=C/c1ccncc1, C10H8N2O

Vibrational wavenumbers, cm⁻¹: 19, 34, 72, 88, 102, 161, 228, 270, 313, 325, 383, 414, 478, 512, 580, 638, 652, 666, 675, 713, 755, 831, 853, 892, 898, 972, 979, 987, 1006, 1009, 1014, 1085, 1101, 1176, 1230, 1245, 1262, 1276, 1314, 1353, 1404, 1443, 1461, 1529, 1608, 1645, 1692, 1769, 2182, 3060, 3066, 3130, 3177, 3182, 3195, 3215, 3462
Zero-point energy: 411.4 kJ/mol
Entropy at 298.15 K (vibrations below 60 cm^-1 counted as 60): 456.6 J/(mol K)
Rotational constants (GHz): 1.690, 0.388, 0.359

C=C[C@H](Cl)N/C=C/C=O, C6H8ClNO

Vibrational wavenumbers, cm⁻¹: 51, 66, 120, 139, 160, 240, 271, 321, 349, 457, 493, 501, 550, 643, 655, 765, 830, 970, 971, 981, 1010, 1020, 1074, 1099, 1169, 1232, 1285, 1295, 1320, 1340, 1355, 1432, 1449, 1538, 1692, 1701, 1742, 2896, 3098, 3158, 3171, 3173, 3209, 3261, 3630
Zero-point energy: 346.2 kJ/mol
Entropy at 298.15 K (vibrations below 60 cm^-1 counted as 60): 413.0 J/(mol K)
Rotational constants (GHz): 3.272, 0.604, 0.541

CO/C(O)=C\C(=O)CBr, C5H7BrO3

Vibrational wavenumbers, cm⁻¹: 26, 51, 115, 144, 162, 196, 245, 295, 358, 434, 464, 520, 574, 663, 709, 748, 801, 857, 920, 973, 1067, 1121, 1186, 1207, 1216, 1235, 1259, 1339, 1442, 1467, 1494, 1508, 1512, 1661, 1735, 3066, 3106, 3160, 3194, 3195, 3211, 3803
Zero-point energy: 313.6 kJ/mol
Entropy at 298.15 K (vibrations below 60 cm^-1 counted as 60): 422.6 J/(mol K)
Rotational constants (GHz): 2.008, 0.532, 0.499